## Enthalpies of isomers (computed, isolated molecules, 298.15 K)

### C11H19NS (±1 kJ/mol)

isomer: relative enthalpy (kJ/mol)
C1C[C@@H]2CC[C@@H]3NCSC[C@H]3[C@@H]2C1: 0.0
C1C[C@@H]2CC[C@@H]3NCSC[C@@H]3[C@H]2C1: 8.4
C1C[C@@H]2CC[C@@H]3NCSC[C@@H]3[C@@H]2C1: 18.5
C1C[C@@H]2CC[C@@H]3NCSC[C@H]3[C@H]2C1: 31.1

### C16H22N2O2 (±1.3 kJ/mol)

O=C(N[C@@H]1CNCC[C@@H]2CCOC[C@H]21)c1ccccc1: 0.0
O=C(N[C@@H]1CNCC[C@@H]2CCOC[C@@H]21)c1ccccc1: 4.7
O=C(N[C@@H]1CNCC[C@H]2CCOC[C@H]21)c1ccccc1: 6.2
O=C(N[C@@H]1CNCC[C@H]2CCOC[C@@H]21)c1ccccc1: 17.4

### C9H18N4S (±1 kJ/mol)

CCc1nnn(CN)c1[C@@H](C)[C@H](C)S: 0.0
CCc1nnn(CN)c1[C@@H](C)[C@@H](C)S: 3.5

### C10H17F2NO (±1 kJ/mol)

CC(=O)N[C@@]1(C)CCCC[C@H]1C(F)F: 0.0
CC(=O)N[C@@]1(C)CCCC[C@@H]1C(F)F: 2.6

### C9H7F3S (±2 kJ/mol)

FC(F)(F)/C=C/c1cccc(S)c1: 0.0
FC(F)(F)c1cccc(/C=C/S)c1: 0.2

### C5H5NO (±1.4 kJ/mol)

N=Cc1ccco1: 0.0
N#CC/C=C/C=O: 2.2
N#C/C=C\CC=O: 4.4
C#C/C=C/C(N)=O: 57.6
N#C/C=C\[C@@H]1CO1: 98.1
C#CC/N=C/C=O: 177.8

### C4H8FNO (±1.4 kJ/mol)

N=C(CF)CCO: 0.0
OCC/C=N/CF: 4.7
OCC/N=C/CF: 33.8

### C20H33NS (±1.3 kJ/mol)

C1CS[C@@H]2CCC[C@@H](CN[C@@H]3CCC[C@H]4C[C@@H]5C[C@@H]5[C@@H]43)[C@@H]2C1: 0.0
C1CS[C@@H]2CCC[C@@H](CN[C@@H]3CCC[C@H]4C[C@H]5C[C@H]5[C@H]43)[C@H]2C1: 28.5